Calculated bond lengths and angles (isolated molecules, atoms numbered as in the SMILES, hydrogens last)

CSCC(=O)Cc1ccc(Cl)cc1:

bond: length (Å)
C1-S2: 1.802
S2-C3: 1.806
C3-C4: 1.511
C4=O5: 1.211
C4-C6: 1.522
C6-C7: 1.510
C7:C8: 1.396
C8:C9: 1.389
C9:C10: 1.389
C10-Cl11: 1.732
C10:C12: 1.387
C12:C13: 1.390
C13:C7: 1.393

angle: value (degrees)
C1-S2-C3: 99.5
S2-C3-C4: 111.2
C3-C4-O5: 120.9
C3-C4-C6: 117.9
O5-C4-C6: 121.2
C4-C6-C7: 111.2
C6-C7-C8: 120.5
C6-C7-C13: 120.6
C8-C7-C13: 118.9
C7-C8-C9: 120.8
C8-C9-C10: 119.2
C9-C10-Cl11: 119.5
C9-C10-C12: 121.0
Cl11-C10-C12: 119.5

CSCC(C)=O:

bond: length (Å)
C1-S2: 1.801
S2-C3: 1.811
C3-C4: 1.511
C4-C5: 1.505
C4=O6: 1.213

angle: value (degrees)
C1-S2-C3: 99.4
S2-C3-C4: 109.0
C3-C4-C5: 116.9
C3-C4-O6: 120.5
C5-C4-O6: 122.6

C[Si](C)(C)CC(=O)CC(F)(F)F:

bond: length (Å)
C1-Si2: 1.869
Si2-C3: 1.864
Si2-C4: 1.860
Si2-C5: 1.900
C5-C6: 1.491
C6=O7: 1.212
C6-C8: 1.527
C8-C9: 1.507
C9-F10: 1.338
C9-F11: 1.333
C9-F12: 1.341

angle: value (degrees)
C1-Si2-C3: 110.1
C1-Si2-C4: 110.2
C1-Si2-C5: 109.4
C3-Si2-C4: 111.3
C3-Si2-C5: 107.3
C4-Si2-C5: 108.5
Si2-C5-C6: 111.1
C5-C6-O7: 122.9
C5-C6-C8: 117.8
O7-C6-C8: 119.3
C6-C8-C9: 112.9
C8-C9-F10: 110.7
C8-C9-F11: 112.0
C8-C9-F12: 112.2

C[Si](C)(C)CC(=O)CC1CC1:

bond: length (Å)
C1-Si2: 1.860
Si2-C3: 1.866
Si2-C4: 1.869
Si2-C5: 1.895
C5-C6: 1.498
C6=O7: 1.215
C6-C8: 1.517
C8-C9: 1.499
C9-C10: 1.501
C10-C11: 1.506
C11-C9: 1.500

angle: value (degrees)
C1-Si2-C3: 111.0
C1-Si2-C4: 110.0
C1-Si2-C5: 108.8
C3-Si2-C4: 109.9
C3-Si2-C5: 107.7
C4-Si2-C5: 109.4
Si2-C5-C6: 111.1
C5-C6-O7: 121.8
C5-C6-C8: 116.6
O7-C6-C8: 121.6
C6-C8-C9: 113.5
C8-C9-C10: 119.4
C8-C9-C11: 119.3
C10-C9-C11: 60.3

C[Si](C)(C)CC(=O)CS(C)(=O)=O:

bond: length (Å)
C1-Si2: 1.858
Si2-C3: 1.863
Si2-C4: 1.867
Si2-C5: 1.912
C5-C6: 1.484
C6=O7: 1.214
C6-C8: 1.526
C8-S9: 1.784
S9-C10: 1.760
S9=O11: 1.433
S9=O12: 1.436

angle: value (degrees)
C1-Si2-C3: 111.5
C1-Si2-C4: 111.2
C1-Si2-C5: 108.9
C3-Si2-C4: 110.0
C3-Si2-C5: 110.0
C4-Si2-C5: 105.0
Si2-C5-C6: 114.0
C5-C6-O7: 123.2
C5-C6-C8: 117.1
O7-C6-C8: 119.7
C6-C8-S9: 113.7
C8-S9-C10: 105.3
C8-S9-O11: 106.5
C8-S9-O12: 107.3

C[Si](C)(C)CC(=O)Cc1ccc(C#N)cc1:

bond: length (Å)
C1-Si2: 1.865
Si2-C3: 1.860
Si2-C4: 1.869
Si2-C5: 1.901
C5-C6: 1.493
C6=O7: 1.212
C6-C8: 1.528
C8-C9: 1.498
C9:C10: 1.396
C10:C11: 1.385
C11:C12: 1.397
C12-C13: 1.434
C13#N14: 1.158
C12:C15: 1.394
C15:C16: 1.388
C16:C9: 1.394

angle: value (degrees)
C1-Si2-C3: 111.3
C1-Si2-C4: 110.2
C1-Si2-C5: 107.7
C3-Si2-C4: 110.1
C3-Si2-C5: 108.2
C4-Si2-C5: 109.2
Si2-C5-C6: 110.3
C5-C6-O7: 122.4
C5-C6-C8: 115.8
O7-C6-C8: 121.7
C6-C8-C9: 114.3
C8-C9-C10: 120.8
C8-C9-C16: 120.2
C10-C9-C16: 119.0